# Computed torsional profiles (isolated molecules, the rest relaxed at each angle, atoms numbered as in the SMILES, hydrogens last, ±0.1 kcal/mol)

## N#CCc1ccc(Cl)cc1

C2-C3-C4-C5 angle (degrees),relative energy (kcal/mol)
-165,0.0
-150,0.1
-135,0.3
-120,0.5
-105,0.6
-90,0.6
-75,0.6
-60,0.5
-45,0.3
-30,0.1
-15,0.0
0,0.0
15,0.0
30,0.1
45,0.3
60,0.5
75,0.6
90,0.6
105,0.6
120,0.5
135,0.3
150,0.1
165,0.0
180,0.0

## FCc1cnco1

F1-C2-C3-C4 angle (degrees),relative energy (kcal/mol)
-165,3.4
-150,2.0
-135,0.9
-120,0.2
-105,0.0
-90,0.2
-75,0.8
-60,1.5
-45,1.9
-30,1.9
-15,1.6
0,1.5
15,1.6
30,1.9
45,1.9
60,1.5
75,0.8
90,0.2
105,0.0
120,0.2
135,0.9
150,2.0
165,3.4
180,4.4

## C=CC[C@@H]1CN1

C2-C3-C4-C5 angle (degrees),relative energy (kcal/mol)
-165,2.6
-150,3.1
-135,2.7
-120,1.6
-105,0.5
-90,0.0
-75,0.2
-60,1.2
-45,2.6
-30,3.5
-15,3.1
0,1.8
15,0.6
30,0.2
45,0.6
60,1.6
75,2.9
90,3.8
105,3.6
120,2.5
135,1.2
150,0.5
165,0.7
180,1.5

## COc1ccc([C@@H]2CCC2=O)cc1

C5-C6-C7-C8 angle (degrees),relative energy (kcal/mol)
-165,0.9
-150,0.7
-135,0.5
-120,0.3
-105,0.3
-90,0.3
-75,0.4
-60,0.3
-45,0.1
-30,0.0
-15,0.2
0,0.6
15,0.9
30,0.7
45,0.4
60,0.3
75,0.3
90,0.5
105,0.7
120,0.6
135,0.3
150,0.1
165,0.2
180,0.6

## N=C=NCS

C2-N3-C4-S5 angle (degrees),relative energy (kcal/mol)
-165,2.1
-150,1.8
-135,1.5
-120,1.1
-105,0.8
-90,0.5
-75,0.4
-60,0.2
-45,0.1
-30,0.0
-15,0.0
0,0.0
15,0.0
30,0.0
45,0.1
60,0.2
75,0.4
90,0.5
105,0.8
120,1.1
135,1.5
150,1.8
165,2.1
180,2.2

## CCCC(=O)Cl

C2-C3-C4-O5 angle (degrees),relative energy (kcal/mol)
-165,2.1
-150,1.7
-135,1.1
-120,0.7
-105,0.6
-90,0.8
-75,1.2
-60,1.5
-45,1.3
-30,0.8
-15,0.2
0,0.0
15,0.2
30,0.8
45,1.3
60,1.5
75,1.2
90,0.8
105,0.6
120,0.7
135,1.1
150,1.7
165,2.1
180,2.3